## Computed enthalpies of homolysis (gas phase, 298.15 K, some bonds left out, ±0.5 kcal/mol)

### COC(=O)C(N)C(=O)OCCN

bond: radicals formed; enthalpy of homolysis (kcal/mol)
N-H: COC(=O)C([NH])C(=O)OCCN + [H] (hydrogen atom); 102.0
C-H: COC(=O)C(N)C(=O)O[CH]CN + [H] (hydrogen atom); 100.1
N-H: COC(=O)C(N)C(=O)OCC[NH] + [H] (hydrogen atom); 100.1
C-O: C[O] (methoxy radical) + NCCOC(=O)C(N)[C]=O; 99.6
C-H: [CH2]OC(=O)C(N)C(=O)OCCN + [H] (hydrogen atom); 99.5
C-O: COC(=O)C(N)[C]=O + NCC[O]; 98.9
C-H: COC(=O)C(N)C(=O)OC[CH]N + [H] (hydrogen atom); 90.3
C-O: [CH3] (methyl radical) + NCCOC(=O)C(N)C([O])=O; 87.7
C-N: [CH2]COC(=O)C(N)C(=O)OC + [NH2] (amino radical); 86.5
C-C: [CH2]OC(=O)C(N)C(=O)OC + [CH2]N; 83.1
C-N: COC(=O)[CH]C(=O)OCCN + [NH2] (amino radical); 81.2
C-H: COC(=O)[C](N)C(=O)OCCN + [H] (hydrogen atom); 73.8
C-C: CO[C]=O + N[CH]C(=O)OCCN; 71.2
C-C: COC(=O)[CH]N + NCCO[C]=O; 70.6

### CC1CCCCC(Cl)N1

C-H: [CH2]C1CCCCC(Cl)N1 + [H] (hydrogen atom); 102.5
N-H: CC1CCCCC(Cl)[N]1 + [H] (hydrogen atom); 99.3
C-H: CC1[CH]CCCC(Cl)N1 + [H] (hydrogen atom); 98.6
C-H: CC1C[CH]CCC(Cl)N1 + [H] (hydrogen atom); 98.3
C-H: CC1CC[CH]CC(Cl)N1 + [H] (hydrogen atom); 98.1
C-H: CC1CCC[CH]C(Cl)N1 + [H] (hydrogen atom); 96.6
C-H: CC1CCCC[C](Cl)N1 + [H] (hydrogen atom); 93.9
C-H: C[C]1CCCCC(Cl)N1 + [H] (hydrogen atom); 92.8
C-C: [CH3] (methyl radical) + ClC1CCCC[CH]N1; 83.6
C-Cl: CC1CCCC[CH]N1 + [Cl] (chlorine atom); 82.5

### COC(=O)c1cccc(C(=O)OCS(C)(=O)=O)c1

C-H: COC(=O)c1[c]c(C(=O)OCS(C)(=O)=O)ccc1 + [H] (hydrogen atom); 115.2
C-H: COC(=O)c1cc[c]c(C(=O)OCS(C)(=O)=O)c1 + [H] (hydrogen atom); 114.7
C-H: COC(=O)c1[c]ccc(C(=O)OCS(C)(=O)=O)c1 + [H] (hydrogen atom); 114.3
C-H: COC(=O)c1c[c]cc(C(=O)OCS(C)(=O)=O)c1 + [H] (hydrogen atom); 113.6
C-C: COC(=O)c1c[c]ccc1 + CS(=O)(=O)CO[C]=O; 109.3
C-C: CO[C]=O + CS(=O)(=O)COC(=O)c1c[c]ccc1; 107.8
C-H: [CH2]S(=O)(=O)COC(=O)c1cccc(C(=O)OC)c1 + [H] (hydrogen atom); 104.5
C-O: C[O] (methoxy radical) + CS(=O)(=O)COC(=O)c1cccc([C]=O)c1; 101.5
C-O: COC(=O)c1cccc([C]=O)c1 + CS(=O)(=O)C[O]; 100.4
C-H: [CH2]OC(=O)c1cccc(C(=O)OCS(C)(=O)=O)c1 + [H] (hydrogen atom); 99.5
C-H: COC(=O)c1cccc(C(=O)O[CH]S(C)(=O)=O)c1 + [H] (hydrogen atom); 98.9
C-O: [CH3] (methyl radical) + CS(=O)(=O)COC(=O)c1cccc(C([O])=O)c1; 88.8
C-O: COC(=O)c1cccc(C([O])=O)c1 + [CH2]S(C)(=O)=O; 88.0
C-S: COC(=O)c1cccc(C(=O)OC[S](=O)=O)c1 + [CH3] (methyl radical); 72.0
C-S: [CH2]OC(=O)c1cccc(C(=O)OC)c1 + C[S](=O)=O; 66.9